Conformers (calculated, gas phase, atoms numbered as in the SMILES, hydrogens last, machine-learned potential, ±0.4 kJ/mol):

O=C/C=C/OCOC(F)(F)F

conformer: shape | relative energy (kJ/mol)
1: O1-C2-C3-C4 -179°; C3-C4-O5-C6 -6°; C4-O5-C6-O7 70°; O5-C6-O7-C8 77°; C6-O7-C8-F9 173° | 0.0
2: O1-C2-C3-C4 -180°; C3-C4-O5-C6 176°; C4-O5-C6-O7 -67°; O5-C6-O7-C8 -80°; C6-O7-C8-F9 -177° | 3.5
3: O1-C2-C3-C4 179°; C3-C4-O5-C6 3°; C4-O5-C6-O7 -75°; O5-C6-O7-C8 164°; C6-O7-C8-F9 -65° | 5.9
4: O1-C2-C3-C4 179°; C3-C4-O5-C6 0°; C4-O5-C6-O7 177°; O5-C6-O7-C8 91°; C6-O7-C8-F9 65° | 6.6
5: O1-C2-C3-C4 3°; C3-C4-O5-C6 -173°; C4-O5-C6-O7 70°; O5-C6-O7-C8 78°; C6-O7-C8-F9 55° | 8.6

O=C/C=C/OCS

1: O1-C2-C3-C4 -179°; C3-C4-O5-C6 0°; C4-O5-C6-S7 75°; O5-C6-S7-H13 75° | 0.0
2: O1-C2-C3-C4 -180°; C3-C4-O5-C6 2°; C4-O5-C6-S7 81°; O5-C6-S7-H13 -78° | 0.2
3: O1-C2-C3-C4 179°; C3-C4-O5-C6 -1°; C4-O5-C6-S7 178°; O5-C6-S7-H13 74° | 3.3
4: O1-C2-C3-C4 180°; C3-C4-O5-C6 178°; C4-O5-C6-S7 67°; O5-C6-S7-H13 67° | 3.7
5: O1-C2-C3-C4 -1°; C3-C4-O5-C6 -1°; C4-O5-C6-S7 75°; O5-C6-S7-H13 75° | 7.2

O=C/C=C\OCS

1: O1-C2-C3-C4 -179°; C3-C4-O5-C6 -177°; C4-O5-C6-S7 69°; O5-C6-S7-H13 68° | 0.0
2: O1-C2-C3-C4 180°; C3-C4-O5-C6 165°; C4-O5-C6-S7 -78°; O5-C6-S7-H13 81° | 3.4
3: O1-C2-C3-C4 180°; C3-C4-O5-C6 -178°; C4-O5-C6-S7 179°; O5-C6-S7-H13 74° | 8.9